## Reaction enthalpies from bond strengths, calculated (gas phase, 298.15 K, bond dissociation enthalpies in kJ/mol, machine-learned potential, ±2 kJ/mol)

CSCC(=O)NCO + OO (hydrogen peroxide) -> OCO + CSCC(=O)NO; broken C-N in CSCC(=O)NCO 417.2, O-O in OO (hydrogen peroxide) 209.5; formed C-O in OCO 412.8, N-O in CSCC(=O)NO 297.1; ΔH 626.7 - 709.9 = -83.2 kJ/mol